## Electron affinities of radicals, computed (gas phase, 298.15 K, ±2 kJ/mol)

{"radical": "FC(F)(F)C[N]c1ncc[nH]1", "anion": "FC(F)(F)C[N-]c1ncc[nH]1", "electron_affinity_kj_per_mol": 190}
{"radical": "FC(F)(F)CNC1=NC=C[N]1", "anion": "FC(F)(F)CNc1ncc[n-]1", "electron_affinity_kj_per_mol": 217}
{"radical": "FC(F)(F)Cc1cncnc1[S]", "anion": "FC(F)(F)Cc1cncnc1[S-]", "electron_affinity_kj_per_mol": 328}